Conformers (computed, gas phase, atoms numbered as in the SMILES, hydrogens last, machine-learned potential, ±0.004 eV):

**Nc1ccccc1CCCc1cnsn1**

conformer: shape | energy above the lowest (eV)
1: H16-N1-C2-C3 148°; C6-C7-C8-C9 -73°; C7-C8-C9-C10 -69°; C8-C9-C10-C11 -76°; C9-C10-C11-C12 -92°; hydrogen bond N1-H···N15 2.12 Å | 0.000
2: H16-N1-C2-C3 -25°; C6-C7-C8-C9 -107°; C7-C8-C9-C10 54°; C8-C9-C10-C11 59°; C9-C10-C11-C12 -133° | 0.028
3: H16-N1-C2-C3 -22°; C6-C7-C8-C9 -102°; C7-C8-C9-C10 -169°; C8-C9-C10-C11 64°; C9-C10-C11-C12 60° | 0.049
4: H16-N1-C2-C3 153°; C6-C7-C8-C9 -101°; C7-C8-C9-C10 58°; C8-C9-C10-C11 61°; C9-C10-C11-C12 -135° | 0.056
5: H16-N1-C2-C3 153°; C6-C7-C8-C9 -101°; C7-C8-C9-C10 60°; C8-C9-C10-C11 62°; C9-C10-C11-C12 -134° | 0.056

**Nc1ccccc1/N=C/c1cnncc1CB(O)O**

1: H20-N1-C2-C3 30°; C6-C7-N8-C9 35°; N8-C9-C10-C11 7°; C14-C15-C16-B17 -105°; C15-C16-B17-O18 -174° | 0.000
2: H20-N1-C2-C3 30°; C6-C7-N8-C9 36°; N8-C9-C10-C11 0°; C14-C15-C16-B17 109°; C15-C16-B17-O18 -1° | 0.100
3: H20-N1-C2-C3 -30°; C6-C7-N8-C9 -36°; N8-C9-C10-C11 2°; C14-C15-C16-B17 -112°; C15-C16-B17-O18 6° | 0.100
4: H20-N1-C2-C3 -163°; C6-C7-N8-C9 -34°; N8-C9-C10-C11 8°; C14-C15-C16-B17 -98°; C15-C16-B17-O18 -82° | 0.108
5: H20-N1-C2-C3 31°; C6-C7-N8-C9 37°; N8-C9-C10-C11 4°; C14-C15-C16-B17 99°; C15-C16-B17-O18 45° | 0.114

**Nc1ccccc1NC(=O)c1cccc2c1CO2**

1: H19-N1-C2-C3 11°; C6-C7-N8-C9 -132°; C7-N8-C9-O10 -3°; N8-C9-C11-C12 9°; hydrogen bond N1-H···O10 1.93 Å | 0.000
2: H19-N1-C2-C3 138°; C6-C7-N8-C9 -131°; C7-N8-C9-O10 -5°; N8-C9-C11-C12 -166°; hydrogen bond N1-H···O10 1.93 Å | 0.025
3: H19-N1-C2-C3 -119°; C6-C7-N8-C9 17°; C7-N8-C9-O10 4°; N8-C9-C11-C12 6° | 0.042
4: H19-N1-C2-C3 114°; C6-C7-N8-C9 -9°; C7-N8-C9-O10 -5°; N8-C9-C11-C12 -176° | 0.062
5: H19-N1-C2-C3 154°; C6-C7-N8-C9 -43°; C7-N8-C9-O10 154°; N8-C9-C11-C12 -25° | 0.146

**Nc1ccccc1NC(=O)c1ccccc1**

1: H17-N1-C2-C3 -12°; C6-C7-N8-C9 130°; C7-N8-C9-O10 6°; N8-C9-C11-C12 -154°; hydrogen bond N1-H···O10 1.92 Å | 0.000
2: H17-N1-C2-C3 -119°; C6-C7-N8-C9 17°; C7-N8-C9-O10 5°; N8-C9-C11-C12 -158° | 0.031
3: H17-N1-C2-C3 -23°; C6-C7-N8-C9 41°; C7-N8-C9-O10 -155°; N8-C9-C11-C12 -152° | 0.110
4: H17-N1-C2-C3 160°; C6-C7-N8-C9 -118°; C7-N8-C9-O10 -170°; N8-C9-C11-C12 -147° | 0.162

**Nc1ccccc1OC(=O)c1nccs1**

1: H16-N1-C2-C3 -27°; C6-C7-O8-C9 -60°; C7-O8-C9-O10 6°; O8-C9-C11-N12 7° | 0.000
2: H16-N1-C2-C3 -8°; C6-C7-O8-C9 122°; C7-O8-C9-O10 4°; O8-C9-C11-N12 3°; hydrogen bond N1-H···O10 2.10 Å | 0.022
3: H16-N1-C2-C3 167°; C6-C7-O8-C9 -47°; C7-O8-C9-O10 7°; O8-C9-C11-N12 8° | 0.024
4: H16-N1-C2-C3 133°; C6-C7-O8-C9 -123°; C7-O8-C9-O10 -2°; O8-C9-C11-N12 -179°; hydrogen bond N1-H···O10 2.11 Å | 0.036

**Nc1ccccc1S(=O)(=O)c1ccc2nnncc2c1**

1: H21-N1-C2-C3 152°; C6-C7-S8-O9 -145°; C7-S8-C11-C12 -73°; hydrogen bond N1-H···O9 2.05 Å | 0.000
2: H21-N1-C2-C3 -155°; C6-C7-S8-O9 23°; C7-S8-C11-C12 -68°; hydrogen bond N1-H···O10 1.98 Å | 0.009
3: H21-N1-C2-C3 -155°; C6-C7-S8-O9 155°; C7-S8-C11-C12 -63°; hydrogen bond N1-H···O9 1.99 Å | 0.010
4: H21-N1-C2-C3 152°; C6-C7-S8-O9 -140°; C7-S8-C11-C12 135°; hydrogen bond N1-H···O9 2.08 Å | 0.054